# Computed electron affinities of radicals (gas phase, 298.15 K, ±0.5 kcal/mol)

radical,anion,electron affinity (kcal/mol)
CC[C](N)C(=O)OCC=O,CC[C-](N)C(=O)OCC=O,31.5
CCC([NH])C(=O)OCC=O,CCC([NH-])C(=O)OCC=O,37.4
CSc1nonc1N[O],CSc1nonc1N[O-],37.5
[O]Cc1ccc2cc[nH]c2c1,[O-]Cc1ccc2cc[nH]c2c1,48.5
CCC(N)C(=O)O[CH]C=O,CCC(N)C(=O)O[CH-]C=O,49.7
CSc1nonc1[N]O,CSc1nonc1[N-]O,50.1
COC(=O)[C](C)OS(C)(=O)=O,COC(=O)[C-](C)OS(C)(=O)=O,50.4
CS(=O)(=O)[C]1CCN(S(C)(=O)=O)C(=O)C1,CS(=O)(=O)[C-]1CCN(S(C)(=O)=O)C(=O)C1,58.0
[CH2]S(=O)(=O)OC(C)C(=O)OC,[CH2-]S(=O)(=O)OC(C)C(=O)OC,58.0
OCc1ccc2c(c1)[N]C=C2,OCc1ccc2cc[n-]c2c1,60.7
[CH2]S(=O)(=O)N1CCC(S(C)(=O)=O)CC1=O,[CH2-]S(=O)(=O)N1CCC(S(C)(=O)=O)CC1=O,64.2
CS(=O)(=O)C1[CH]C(=O)N(S(C)(=O)=O)CC1,CS(=O)(=O)C1[CH-]C(=O)N(S(C)(=O)=O)CC1,66.7
[CH2]S(=O)(=O)C1CCN(S(C)(=O)=O)C(=O)C1,[CH2-]S(=O)(=O)C1CCN(S(C)(=O)=O)C(=O)C1,68.4